**Tautomeric equilibria (calculated, gas phase, 298.15 K, ±0.5 kcal/mol)**

| tautomer A | tautomer B | ΔH (A to B) (kcal/mol) | ΔG (A to B) (kcal/mol) |
| --- | --- | --- | --- |
| CCc1cc(NC(C)=O)cc(C2CC2)c1 | C=C(O)Nc1cc(CC)cc(C2CC2)c1 | 24.8 | 25.4 |
| CCc1cc(NC(C)=O)cc(C2CC2)c1 | CCc1cc(N=C(C)O)cc(C2CC2)c1 | 9.9 | 10.3 |
| CCc1cc(O)cc(F)c1 | CCC1=CC(=O)C=C(F)C1 | 13.2 | 13.0 |
| CCc1cc(O)cc(F)c1 | CC=C1CC(=O)C=C(F)C1 | 19.0 | 18.5 |
| CCc1cc(O)cc(F)c1 | CC=C1C=C(F)C=C(O)C1 | 26.4 | 25.4 |
| CCc1cc(O)cc(F)c1 | CC=C1C=C(O)CC(F)=C1 | 22.7 | 22.2 |
| CCc1cc(OC(C)=O)cc(C(=O)OC)c1 | C=C(O)Oc1cc(CC)cc(C(=O)OC)c1 | 24.5 | 25.0 |
| CN(C)c1cc(O)cc([N+](=O)[O-])c1 | CN(C)C1=CC([N+](=O)[O-])=CC(=O)C1 | 15.7 | 15.3 |
| CN(C)c1cc(S)cc(S)c1 | CN(C)C1=CC(=S)C=C(S)C1 | 14.1 | 15.5 |
| CN(C)c1cc(S)cc(S)c1 | CN(C)C1=CC(=S)CC(S)=C1 | 16.7 | 16.4 |
| CN(C)c1cc(S)cc(S)c1 | CN(C)C1=CC(S)=CC(=S)C1 | 16.6 | 17.8 |
| CN(C)c1cc(S)cc(S)c1 | CN(C)C1=CC(=S)CC(=S)C1 | 20.1 | 21.4 |
| COC(=O)c1cc(C(N)=O)cc(C(F)(F)F)c1 | COC(=O)c1cc(C(=N)O)cc(C(F)(F)F)c1 | 11.6 | 12.0 |